Geometry and vibrations of O=C(O)C[C@H](O)[C@H](O)F, C4H7FO4, computed (gas phase, Å, at the energy minimum):

Frequencies (harmonic, cm-1): 63, 74, 116, 230, 253, 290, 366, 384, 503, 536, 569, 585, 661, 676, 736, 781, 832, 882, 947, 1001, 1088, 1127, 1176, 1189, 1252, 1285, 1328, 1348, 1380, 1392, 1436, 1464, 1485, 1487, 1794, 3066, 3076, 3106, 3132, 3660, 3727, 3758
Zero-point energy: 324.4 kJ/mol
Entropy at 298.15 K (vibrations below 60 cm^-1 counted as 60): 387.8 J/(mol K)
Rotational constants (GHz): 2.797, 1.197, 1.060

16
O=C(O)C[C@H](O)[C@H](O)F
H 0.222 1.531 -1.717
H 2.677 -1.207 1.606
C -0.174 0.541 -1.497
C -0.868 0.482 -0.138
H -1.583 -0.522 -2.130
H -1.552 1.331 -0.102
F 0.929 -0.315 -1.456
O -1.018 0.170 -2.499
H -0.448 0.740 1.945
C 0.116 0.603 1.022
H -1.104 -1.390 0.281
C 0.953 -0.633 1.210
O 2.231 -0.358 1.490
O 0.524 -1.762 1.166
O -1.666 -0.680 -0.066
H 0.762 1.468 0.887